# Deprotonation enthalpies of CC(C)(C)CC(=O)OO, computed (gas phase, 298.15 K, ±2 kJ/mol)

{"ion_formed": "CC(C)(C)CC(=O)O[O-]", "atom": "O", "deprotonation_enthalpy_kj_per_mol": 1483}
{"ion_formed": "CC(C)(C)[CH-]C(=O)OO", "atom": "C", "deprotonation_enthalpy_kj_per_mol": 1500}